# Proton affinities, computed (gas phase, 298.15 K, ±0.02 eV)

## CCOC(=S)C[SiH3]

ion formed,atom,proton affinity (eV)
CCOC(=[SH+])C[SiH3],S,9.040
CC[OH+]C(=S)C[SiH3],O,7.810

## COc1cnnc(F)c1

ion formed,atom,proton affinity (eV)
COc1cn[nH+]c(F)c1,N,9.446
COc1c[nH+]nc(F)c1,N,9.388
C[OH+]c1cnnc(F)c1,O,7.135

## CCN1CCNCC1

ion formed,atom,proton affinity (eV)
CC[NH+]1CCNCC1,N,10.101
CCN1CC[NH2+]CC1,N,9.858

## COC(=O)CC(=S)C=O

ion formed,atom,proton affinity (eV)
COC(=[OH+])CC(=S)C=O,O,8.784
COC(=O)CC(=[SH+])C=O,S,8.239

## CC(CCl)CN(C)C

ion formed,atom,proton affinity (eV)
CC(CCl)C[NH+](C)C,N,10.059

## CC#Cc1ncccn1

ion formed,atom,proton affinity (eV)
CC#Cc1nccc[nH+]1,N,9.524

## NCC1CCOCC1

ion formed,atom,proton affinity (eV)
[NH3+]CC1CCOCC1,N,9.500

## CSc1cccc(C)c1

ion formed,atom,proton affinity (eV)
C[SH+]c1cccc(C)c1,S,8.837

## CN(C)C1(C)OCCO1

ion formed,atom,proton affinity (eV)
C[NH+](C)C1(C)OCCO1,N,9.963